Tautomers (calculated, gas phase, 298.15 K, ±2 kJ/mol)

tautomer A	tautomer B	ΔH (A to B) (kJ/mol)	ΔG (A to B) (kJ/mol)
CC(=O)NC1CNC1=O	CC(O)=NC1CN=C1O	121.6	126.8
CC(=O)NC1CNC1=O	C=C(O)NC1=C(O)NC1	222.1	228.9
CC(=O)NC1CNC1=O	CC(O)=NC1=C(O)NC1	164.7	167.1
CC(=O)NC1CNC1=O	C=C(O)NC1CNC1=O	101.1	104.9
CC(=O)OC1C(=O)NC1c1ccc(N)cc1	CC(=O)OC1C(O)=NC1c1ccc(N)cc1	63.2	63.5
CC(=O)OC1C(=O)NC1c1ccc(N)cc1	C=C(O)OC1=C(O)NC1c1ccc(N)cc1	251.9	253.5
CC(=O)OC1C(=O)NC1c1ccc(N)cc1	CC(=O)OC1=C(O)NC1c1ccc(N)cc1	121.4	121.3
CC(=O)OC1C(=O)NC1c1ccc(N)cc1	C=C(O)OC1C(=O)NC1c1ccc(N)cc1	107.8	111.5
CC(=O)OC1CC(=O)N1	CC(=O)OC1CC(O)=N1	74.7	74.8
CC(=O)OC1CC(=O)N1	C=C(O)OC1CC(O)=N1	178.0	182.4
CC(=O)OC1CC(=O)N1	C=C(O)OC1C=C(O)N1	247.1	250.3
CC(=O)OC1CC(=O)N1	CC(=O)OC1C=C(O)N1	138.0	138.3
CC(=O)OC1NC(=O)C1C(F)F	C=C(O)OC1NC(O)=C1C(F)F	238.5	240.4
CC(=O)OC1NC(=O)C1C(F)F	CC(=O)OC1NC(O)=C1C(F)F	129.4	129.4
CC(=O)OC1NC(=O)C1C(F)F	C=C(O)OC1N=C(O)C1C(F)F	185.0	188.0
CC(=O)OC1NC(=O)C1C(F)F	CC(=O)OC1N=C(O)C1C(F)F	72.1	72.7